Geometry (computed, gas phase, Å, at the energy minimum)

FC(F)/C(=N/[C@@]12CCCS[C@@H]1CCNC2)c1cccnn1, C14H18F2N4S

39
FC(F)/C(=N/[C@@]12CCCS[C@@H]1CCNC2)c1cccnn1 C14H18F2N4S
F 3.932 -1.252 1.211
C 3.416 -0.209 0.514
F 3.985 -0.254 -0.725
C 1.915 -0.339 0.400
N 1.276 0.714 0.703
C -0.175 0.898 0.677
C -0.370 2.418 0.583
C 0.191 3.025 -0.698
C -0.482 2.484 -1.950
S -0.310 0.689 -2.103
C -0.933 0.205 -0.472
C -2.447 0.393 -0.341
C -2.920 0.093 1.103
N -1.895 -0.484 1.955
C -0.740 0.377 2.051
C 1.412 -1.680 -0.026
C 1.786 -2.246 -1.248
C 1.256 -3.479 -1.547
C 0.404 -4.055 -0.606
N 0.087 -3.479 0.550
N 0.600 -2.285 0.844
H 3.689 0.725 0.995
H -1.434 2.649 0.674
H 0.129 2.861 1.446
H 0.063 4.109 -0.670
H 1.262 2.822 -0.748
H -1.540 2.748 -1.970
H -0.023 2.892 -2.849
H -0.746 -0.864 -0.437
H -2.921 -0.283 -1.053
H -2.734 1.403 -0.633
H -3.246 1.019 1.583
H -3.778 -0.576 1.088
H -1.614 -1.404 1.638
H 0.046 -0.160 2.575
H -1.014 1.249 2.650
H 2.447 -1.718 -1.918
H 1.480 -3.988 -2.473
H -0.054 -5.019 -0.774

Rotational constants (GHz): 0.386, 0.270, 0.227

FC(F)/C(=N/[C@@]12CCCS[C@H]1CCNC2)c1cccnn1, C14H18F2N4S

39
FC(F)/C(=N/[C@@]12CCCS[C@H]1CCNC2)c1cccnn1 C14H18F2N4S
F -1.099 -1.441 3.298
C -0.118 -1.845 2.440
F -0.253 -3.187 2.307
C -0.291 -1.162 1.102
N 0.658 -0.383 0.788
C 0.760 0.422 -0.428
C -0.544 1.033 -0.952
C -1.257 1.935 0.051
C -0.403 3.130 0.451
S 1.149 2.629 1.227
C 1.752 1.558 -0.102
C 3.128 1.020 0.266
C 3.648 0.118 -0.851
N 2.731 -0.955 -1.218
C 1.406 -0.453 -1.529
C -1.540 -1.521 0.360
C -2.806 -1.212 0.866
C -3.888 -1.592 0.106
C -3.626 -2.262 -1.087
N -2.400 -2.553 -1.515
N -1.352 -2.182 -0.784
H 0.850 -1.613 2.875
H -1.212 0.255 -1.317
H -0.276 1.633 -1.828
H -1.521 1.374 0.950
H -2.190 2.293 -0.391
H -0.182 3.748 -0.422
H -0.916 3.753 1.182
H 1.844 2.175 -1.004
H 3.052 0.456 1.196
H 3.813 1.853 0.433
H 4.603 -0.324 -0.570
H 3.823 0.718 -1.749
H 2.668 -1.624 -0.461
H 0.744 -1.288 -1.750
H 1.483 0.170 -2.426
H -2.913 -0.697 1.808
H -4.903 -1.388 0.414
H -4.424 -2.591 -1.738

Rotational constants (GHz): 0.409, 0.223, 0.217

FC(F)/C(=N/[C@@H]1CC[C@@H]1Cl)C1CCCCC1, C12H18ClF2N

34
FC(F)/C(=N/[C@@H]1CC[C@@H]1Cl)C1CCCCC1 C12H18ClF2N
F -1.826 -0.944 -2.692
C -1.941 0.044 -1.763
F -1.584 1.204 -2.378
C -1.049 -0.230 -0.573
N -1.719 -0.496 0.478
C -1.075 -0.762 1.736
C -1.880 -1.852 2.491
C -2.755 -0.737 3.109
C -1.596 0.217 2.819
Cl -1.943 1.893 2.367
C 0.452 -0.115 -0.713
C 1.001 -0.489 -2.094
C 2.523 -0.379 -2.102
C 2.978 1.023 -1.715
C 2.422 1.417 -0.351
C 0.903 1.300 -0.317
H -2.980 0.113 -1.453
H 0.007 -0.874 1.690
H -1.263 -2.353 3.234
H -2.375 -2.583 1.859
H -3.075 -0.832 4.143
H -3.603 -0.511 2.469
H -0.891 0.253 3.646
H 0.899 -0.813 0.000
H 0.589 0.179 -2.851
H 0.693 -1.501 -2.359
H 2.942 -1.101 -1.394
H 2.905 -0.645 -3.088
H 2.623 1.735 -2.466
H 4.068 1.081 -1.710
H 2.719 2.435 -0.096
H 2.850 0.761 0.414
H 0.461 2.016 -1.015
H 0.519 1.548 0.674

Rotational constants (GHz): 0.629, 0.308, 0.267

FC(F)/C(=N\[C@@H]1CC[C@@H]1Cl)C1CCCCC1, C12H18ClF2N

34
FC(F)/C(=N\[C@@H]1CC[C@@H]1Cl)C1CCCCC1 C12H18ClF2N
F 2.090 1.413 -1.508
C 1.584 0.146 -1.516
F 2.606 -0.686 -1.200
C 0.443 0.040 -0.512
N -0.612 0.744 -0.604
C -0.808 1.703 -1.661
C -2.249 2.189 -1.881
C -1.929 2.304 -3.387
C -0.748 1.342 -3.178
Cl -1.221 -0.350 -3.499
C 0.621 -0.907 0.645
C 1.555 -0.272 1.689
C 1.783 -1.221 2.860
C 0.462 -1.641 3.494
C -0.469 -2.257 2.454
C -0.703 -1.300 1.290
H 1.268 -0.089 -2.531
H -0.143 2.555 -1.511
H -2.948 1.379 -1.684
H -2.561 3.085 -1.351
H -2.685 1.986 -4.098
H -1.562 3.293 -3.657
H 0.175 1.520 -3.719
H 1.112 -1.811 0.270
H 1.083 0.649 2.047
H 2.505 0.006 1.232
H 2.429 -0.746 3.601
H 2.312 -2.109 2.502
H -0.021 -0.762 3.930
H 0.641 -2.344 4.309
H -1.422 -2.526 2.912
H -0.024 -3.185 2.080
H -1.207 -0.399 1.643
H -1.358 -1.750 0.542

Rotational constants (GHz): 0.784, 0.276, 0.247

FC(F)[C@@H](CCc1ccccc1)c1ccccc1OC(F)(F)F, C17H15F5O

38
FC(F)[C@@H](CCc1ccccc1)c1ccccc1OC(F)(F)F C17H15F5O
F 2.976 1.912 1.171
C 1.645 2.019 1.426
F 1.518 2.198 2.771
C 0.922 0.764 0.979
C 1.455 -0.472 1.705
C 0.811 -1.771 1.208
C 0.970 -1.961 -0.277
C 2.225 -2.239 -0.823
C 2.392 -2.365 -2.196
C 1.302 -2.213 -3.049
C 0.048 -1.940 -2.517
C -0.114 -1.815 -1.140
C -0.569 0.969 1.123
C -1.222 0.772 2.339
C -2.591 0.966 2.467
C -3.333 1.374 1.367
C -2.712 1.597 0.145
C -1.343 1.392 0.040
O -0.624 1.622 -1.132
C -1.251 1.687 -2.321
F -2.074 0.660 -2.529
F -0.324 1.682 -3.258
F -1.971 2.804 -2.457
H 1.279 2.920 0.935
H 1.151 0.662 -0.081
H 2.532 -0.516 1.539
H 1.309 -0.377 2.781
H 1.270 -2.607 1.739
H -0.250 -1.776 1.461
H 3.078 -2.359 -0.165
H 3.370 -2.581 -2.603
H 1.430 -2.307 -4.117
H -0.805 -1.819 -3.170
H -1.093 -1.600 -0.730
H -0.645 0.461 3.198
H -3.073 0.802 3.419
H -4.399 1.528 1.453
H -3.291 1.928 -0.702

Rotational constants (GHz): 0.271, 0.260, 0.184

FC(F)[C@@H](Cl)c1nccc(Cl)n1, C6H4Cl2F2N2

16
FC(F)[C@@H](Cl)c1nccc(Cl)n1 C6H4Cl2F2N2
F 1.935 1.688 -0.707
C 2.218 0.380 -0.943
F 3.114 0.340 -1.953
C 0.934 -0.304 -1.369
Cl 1.268 -2.031 -1.637
C -0.143 -0.159 -0.331
N -1.351 0.177 -0.764
C -2.295 0.284 0.178
C -2.040 0.066 1.520
C -0.729 -0.272 1.837
Cl -0.297 -0.553 3.478
N 0.223 -0.391 0.935
H 2.659 -0.055 -0.050
H 0.593 0.120 -2.309
H -3.285 0.556 -0.162
H -2.802 0.155 2.277

Rotational constants (GHz): 1.084, 0.425, 0.403